**Computed geometry (isolated molecules, Å, at the energy minimum)**

34
C15H18O
H -1.0115 2.1916 -0.6333
C -0.5122 1.2574 -0.3518
C 1.8350 1.7172 -1.2701
C 2.0399 -0.2909 2.1306
O 0.3093 0.2573 -2.3710
H -2.2136 -1.5218 0.7960
H -4.4570 -0.9351 -1.7785
C 2.6821 -1.7622 -0.1276
H 1.7917 0.2884 3.0116
H 1.6696 2.7597 -0.9970
C -2.5987 0.1475 -1.2460
H 2.9225 -2.3294 -1.0159
C 1.0158 -0.8938 1.3985
C 3.6949 -1.1609 0.6113
H -0.5007 0.1410 2.4724
H -4.1468 -0.8268 0.0111
C -3.7824 1.0679 -1.0773
C 3.3693 -0.4221 1.7442
H 4.1477 0.0536 2.3244
C -1.4627 -0.7419 0.7717
H -4.1700 1.5703 -1.9504
C -0.4200 -0.7629 1.8623
H 2.4171 1.6499 -2.1840
C 1.3531 -1.6287 0.2627
H 0.0089 1.4513 0.5859
C -3.9545 -0.4243 -0.9717
C 0.5262 0.9946 -1.4356
H -3.8375 1.6313 -0.1568
H -0.6389 -1.5940 2.5353
C -1.5300 0.1611 -0.2134
H -2.2273 0.0493 -2.2574
H 4.7265 -1.2621 0.3051
H 0.5706 -2.0777 -0.3337
H 2.3836 1.2454 -0.4515
SMILES: CC(=O)C/C(=C\Cc1ccccc1)C1CC1

22
C7H10O5
C -2.4529 -3.8079 -0.2368
H 1.6252 1.5677 -0.9192
O 2.2965 3.8395 1.0805
H 4.1028 3.9184 -0.2921
H -3.0331 -4.6800 -0.5144
O 3.7057 3.0576 -0.4747
H -0.0560 2.3291 0.7331
H 0.9438 1.7150 2.0610
H -1.3931 -4.0605 -0.2006
O 0.0926 0.2744 0.9422
C 1.9026 1.6629 0.1298
C 0.6784 1.5808 1.0175
H -2.7742 -3.4394 0.7375
H 2.5969 0.8528 0.3557
H -2.3008 -0.9761 -1.8936
C -2.0725 -1.6647 -1.0925
O -0.8677 0.8787 -1.0032
O -2.6965 -2.8349 -1.2427
C -1.2490 -1.2989 -0.0983
C -0.6843 0.0527 -0.1397
C 2.6208 2.9658 0.3190
H -0.9853 -1.9328 0.7316
SMILES: CO/C=C/C(=O)OCCC(=O)O

22
C7H10O5
C 1.0031 1.4934 1.2720
O 1.7542 -0.8526 -0.4423
O 3.7983 -0.4696 0.3079
O -0.1092 0.8346 0.6480
H -3.1121 1.4784 -0.5679
C -2.2044 0.9181 -0.4144
H 0.8393 -0.5987 -0.2398
H 1.5273 -0.3183 2.2710
O -1.2177 2.7872 0.6452
C -1.1613 1.6243 0.3344
H -1.9988 -2.8764 -1.4445
H -2.9614 -0.6888 -1.5383
H -1.1613 -1.9977 -2.7549
C 2.6148 -0.3229 0.4433
H 0.6613 2.0130 2.1641
C -1.1257 -2.2787 -1.7036
O -1.0600 -1.1134 -0.8809
C 2.0091 0.4166 1.6229
H 2.8356 0.8606 2.1712
H 1.4112 2.2303 0.5810
C -2.1237 -0.3009 -0.9684
H -0.2188 -2.8385 -1.5060
SMILES: CO/C=C\C(=O)OCCC(=O)O

12
CH8OSi2
O 0.5001 0.6057 0.1692
H 2.0566 2.5017 -0.2936
H 0.2396 2.1485 -1.8585
C -0.3769 -0.4608 -0.2085
H -1.1987 -0.0798 -0.8246
H 0.1595 -1.2017 -0.8116
H 0.0716 -1.7888 2.1600
Si 1.2423 1.4969 -0.9895
H -1.9567 -2.3538 0.9862
H -1.7831 -0.2491 2.1478
Si -1.0453 -1.2533 1.3615
H 2.0909 0.6344 -1.8385
SMILES: [SiH3]CO[SiH3]

29
C8H17BrN2O
C 0.2632 2.2535 -0.0426
H 1.9866 -1.4907 1.9259
O 2.9413 -2.3713 0.3935
H -3.2667 -1.5165 -1.1745
C 1.7198 -1.9197 0.9589
H 2.2866 0.6808 0.8391
H -1.7483 2.0930 0.7124
C -1.1546 1.7099 -0.1155
H 0.5685 2.2239 1.0074
H 2.7345 -2.8578 -0.4062
Br -2.0615 2.4623 -1.7037
H -0.1819 0.0509 1.6825
H 0.2322 3.3056 -0.3206
H 2.1058 2.2010 -1.1268
H 0.7784 -1.3361 -0.8572
H -3.2860 0.5042 -0.3178
C -0.3309 -0.5279 0.7660
N -2.6741 -0.1331 0.1818
C 1.0070 -0.8724 0.1121
H 2.8045 -0.0283 -0.6704
N -2.9574 -1.4803 -0.2083
H 1.0460 -2.7616 1.1435
H -0.8298 -1.4551 1.0503
C -1.2951 0.1967 -0.1733
H -1.0751 -0.1305 -1.1984
H -3.7131 -1.8137 0.3724
C 1.9244 0.3226 -0.1314
H 0.8703 1.1854 -1.8250
C 1.3052 1.5050 -0.8742
SMILES: NN[C@@H]1C[C@H](CO)CCC[C@H]1Br